# Geometry (calculated, gas phase, Å, at the energy minimum)

## CCO[C@]1(CN)NCC[C@@H]([C@H](C)C[Si](C)(C)C)N1, C13H31N3OSi

Rotational constants (GHz): 0.654, 0.174, 0.166

49
CCO[C@]1(CN)NCC[C@@H]([C@H](C)C[Si](C)(C)C)N1
H -2.745 1.393 3.532
C -3.891 2.312 -0.202
H -4.958 -0.676 0.524
H 0.894 -3.139 -1.122
H -2.357 2.862 2.641
C -0.126 2.048 0.602
C -1.830 0.184 0.601
H -4.054 1.788 -1.145
H -2.195 -0.678 0.032
H 0.630 2.572 0.016
C 0.259 0.055 -0.877
H 3.441 -3.800 -0.539
H 5.279 0.359 -1.490
H 0.306 -1.283 0.666
H -4.433 -0.852 2.197
H 4.199 -0.378 0.639
N 1.533 -2.453 -1.511
C 1.984 -1.608 -0.416
H 1.578 -1.069 -3.051
H 1.695 -3.163 1.025
H 0.462 -2.406 -3.291
H 0.364 1.615 1.474
H -4.825 2.810 0.065
H -4.027 2.513 3.080
H 4.437 -2.730 0.127
H -0.724 -0.216 -2.782
H -3.141 3.084 -0.375
H 2.859 0.734 0.354
H -5.642 0.358 1.778
H 3.952 1.489 -1.768
H -1.079 -1.479 -1.603
N 3.652 -3.334 0.335
C 0.839 -1.697 -2.554
H -0.849 2.787 0.948
H -1.321 1.440 -1.062
H 2.773 -1.892 1.558
Si -3.368 1.127 1.147
H 5.035 1.722 -0.389
C 3.620 0.129 -0.141
C 4.528 0.976 -1.000
C -0.797 0.959 -0.229
C 2.513 -2.512 0.702
N 0.970 -0.723 0.142
C -0.287 -0.833 -1.993
C -4.726 -0.126 1.437
H 1.008 0.714 -1.330
C -3.091 2.063 2.743
O 3.006 -0.826 -0.995
H -1.352 -0.223 1.501

## CCOC1(CN[C@H]2CCSC2)CCCCC1, C13H25NOS

Rotational constants (GHz): 0.792, 0.290, 0.265

41
CCOC1(CN[C@H]2CCSC2)CCCCC1
C -0.029 -0.179 2.229
N 1.630 0.274 -1.173
C -2.882 -2.431 -0.269
C 2.436 2.847 -2.346
H 0.174 -2.665 1.351
H -0.448 -1.044 2.753
C -1.210 -0.797 -1.199
O -0.599 -0.053 0.940
H -3.301 -0.863 -1.698
C 1.784 1.503 -0.407
H 2.933 3.766 -2.646
H 0.100 1.952 2.488
H 1.997 1.235 0.630
C -0.261 -1.054 -0.031
H 1.400 -1.773 -1.146
H 2.578 2.099 -3.123
C -0.343 1.091 2.985
H -2.218 -2.011 1.728
C -0.499 -2.465 0.514
H 3.827 1.732 -1.106
C 0.584 2.451 -0.474
H 3.138 3.176 -0.335
H -0.359 1.938 -0.321
C 2.926 2.333 -0.995
H -1.420 1.242 3.035
H -3.922 -2.567 0.029
H -2.676 -3.166 -1.053
H 0.048 1.033 4.000
H 1.068 0.446 -1.997
H 1.054 -0.325 2.168
C -1.954 -2.689 0.913
H -2.083 -3.706 1.286
H 0.681 3.247 0.265
S 0.641 3.159 -2.151
H -2.961 -0.293 -0.071
H -0.929 -1.470 -2.015
H -1.072 0.223 -1.561
C -2.670 -1.027 -0.824
H 1.861 -1.068 0.380
H -0.230 -3.174 -0.274
C 1.204 -0.927 -0.481

## CCO[C@]1(CO)CC[C@H](C)[C@@H](NO)O1, C9H19NO4

Rotational constants (GHz): 0.905, 0.480, 0.460

33
CCO[C@]1(CO)CC[C@H](C)[C@@H](NO)O1
O 2.015 -2.854 -0.607
H -0.357 1.383 0.664
C -2.530 1.952 -0.862
C 0.999 -2.420 0.271
H -3.226 2.193 -0.062
N -1.935 0.814 1.812
H 0.479 -1.350 -2.269
O -2.855 -0.260 1.981
H 2.545 -2.080 -0.823
C -0.941 0.222 -1.779
H -2.660 -0.169 -0.555
H 3.760 1.192 -0.247
H -1.351 0.813 2.642
C 3.106 1.370 0.604
H 1.586 0.322 1.725
H -1.771 2.736 -0.902
H 3.721 1.610 1.470
C -1.105 0.581 0.667
C 0.454 -1.063 -0.152
H 2.897 -0.705 1.140
C -1.883 0.595 -0.638
H 1.356 -2.354 1.302
O -0.434 -0.679 0.872
O 1.510 -0.128 -0.293
H 0.199 -3.155 0.236
H -0.983 -1.908 -1.461
H -0.193 1.009 -1.903
C -0.248 -1.102 -1.498
C 2.263 0.150 0.887
H -3.067 1.961 -1.810
H 2.473 2.226 0.377
H -2.320 -1.063 1.922
H -1.504 0.162 -2.711